# Geometry (computed, gas phase, Å, at the energy minimum)

28
C10H17N
H 0.940 3.733 -2.307
C -1.111 -0.856 0.302
C 3.256 3.125 0.197
C -1.508 -2.239 0.139
H -1.746 -0.230 0.921
C 0.377 1.066 -0.096
C 1.918 3.755 -1.829
H 2.116 0.992 -1.264
H -4.001 -4.290 0.146
H 0.623 -0.942 -0.882
C -2.995 -4.216 0.561
H 4.011 2.623 -0.410
H -0.268 1.686 0.521
H 3.242 2.650 1.177
H -2.084 -4.868 2.265
C -0.014 -0.317 -0.264
N -2.984 -4.979 1.813
H -2.325 -4.708 -0.144
H -3.670 -4.602 2.454
C -2.599 -2.779 0.703
C 1.888 3.041 -0.478
H -0.875 -2.863 -0.485
H 3.563 4.164 0.321
H -3.230 -2.156 1.332
H 2.222 4.795 -1.710
H 1.151 3.534 0.161
H 2.632 3.271 -2.499
C 1.471 1.613 -0.646
SMILES: CC(C)/C=C/C=C/C=C/CN

28
C10H17N
H -2.719 -0.438 -4.131
C 1.158 1.769 2.831
C 1.394 1.150 1.485
H -0.191 -2.245 -4.421
H 1.264 -1.097 -2.961
H -1.128 -0.744 -1.008
N -2.937 -1.426 -4.175
H -0.646 0.706 3.377
H -2.756 -1.711 -5.129
H -0.405 2.221 4.243
C 0.235 -1.234 -2.648
H 1.973 1.604 4.836
C 0.796 -0.041 -0.576
C -0.105 -0.667 -1.358
C -2.054 -2.157 -3.259
H -0.551 0.480 1.035
C -0.297 1.735 3.274
H 1.765 0.057 4.006
H 1.468 2.818 2.760
C 2.056 1.100 3.873
H -2.258 -3.220 -3.390
H -2.348 -1.909 -2.241
C -0.594 -1.894 -3.476
H 2.419 1.192 1.126
H -0.946 2.246 2.564
C 0.481 0.545 0.710
H 3.102 1.122 3.567
H 1.824 0.037 -0.916
SMILES: CC(C)/C=C/C=C/C=C\CN